# Acidities of COCS(=O)(=O)NCF, calculated (isolated molecules, 298.15 K, from a machine-learned potential, ±0.5 kcal/mol)

ion formed: atom, deprotonation enthalpy (kcal/mol)
COCS(=O)(=O)[N-]CF: N, 336.9
CO[CH-]S(=O)(=O)NCF: C, 366.2